Calculated tautomers (gas phase, 298.15 K, machine-learned potential, ±1.7 kJ/mol)

{"tautomer_a": "O=CC1CCCC1O", "tautomer_b": "OC=C1CCCC1O", "delta_h_a_to_b_kj_per_mol": 27, "delta_g_a_to_b_kj_per_mol": 30}
{"tautomer_a": "FC=CS", "tautomer_b": "FCC=S", "delta_h_a_to_b_kj_per_mol": 15, "delta_g_a_to_b_kj_per_mol": 13}
{"tautomer_a": "CSC(N)C(=O)OCN", "tautomer_b": "CSC(N)=C(O)OCN", "delta_h_a_to_b_kj_per_mol": 89, "delta_g_a_to_b_kj_per_mol": 90}
{"tautomer_a": "CSC(N)C(=O)OCN", "tautomer_b": "CSC(=N)C(O)OCN", "delta_h_a_to_b_kj_per_mol": 73, "delta_g_a_to_b_kj_per_mol": 73}
{"tautomer_a": "C=CC=CCC(=O)OC", "tautomer_b": "CC=CC=CC(=O)OC", "delta_h_a_to_b_kj_per_mol": -20, "delta_g_a_to_b_kj_per_mol": -20}
{"tautomer_a": "C=CC=CCC(=O)OC", "tautomer_b": "C=CC=CC=C(O)OC", "delta_h_a_to_b_kj_per_mol": 79, "delta_g_a_to_b_kj_per_mol": 80}
{"tautomer_a": "O=Cc1nonc1O", "tautomer_b": "O=Cc1no[nH]c1=O", "delta_h_a_to_b_kj_per_mol": 52, "delta_g_a_to_b_kj_per_mol": 49}